Calculated enthalpies of isomers of C4H7FN2O (isolated molecules, 298.15 K, machine-learned potential, ±0.016 eV)

isomer	ΔH relative to the lowest isomer listed (eV)
N#CCC[C@@](N)(O)F	0.000
CC(=O)N/C=N/CF	0.213
N/C=N\C(=O)CCF	0.250
C=CNC(=O)NCF	0.258
NC(=O)C/C=N/CF	0.337
NC(=O)C/N=C/CF	0.572
NCC(=O)/N=C/CF	1.131
[N-]=[N+]=CC[C@@H](O)CF	2.315